## Computed bond dissociation enthalpies (gas phase, 298.15 K, some bonds left out, ±0.5 kcal/mol)

### OOCC=Cc1ccco1

bond	radicals formed	bond dissociation enthalpy (kcal/mol)
C-C	[CH]=CCOO + [c]1ccco1	127.6
C-H	OOCC=Cc1[c]cco1 + hydrogen atom, [H]	120.2
C-H	OOCC=Cc1c[c]co1 + hydrogen atom, [H]	120.1
C-H	OOCC=Cc1cc[c]o1 + hydrogen atom, [H]	119.9
C-H	OOC[C]=Cc1ccco1 + hydrogen atom, [H]	111.3
C-H	OOCC=[C]c1ccco1 + hydrogen atom, [H]	105.5
O-H	[O]OCC=Cc1ccco1 + hydrogen atom, [H]	86.2
C-O	[O]O + [CH2]C=Cc1ccco1	49.4
O-O	hydroxyl radical, [OH] + [O]CC=Cc1ccco1	44.3

### OCCc1csnn1

bond	radicals formed	bond dissociation enthalpy (kcal/mol)
C-H	OCCc1[c]snn1 + hydrogen atom, [H]	119.1
C-C	[CH2]CO + [c]1csnn1	110.6
O-H	[O]CCc1csnn1 + hydrogen atom, [H]	106.6
C-O	hydroxyl radical, [OH] + [CH2]Cc1csnn1	96.6
C-H	O[CH]Cc1csnn1 + hydrogen atom, [H]	94.4
C-H	OC[CH]c1csnn1 + hydrogen atom, [H]	91.4
C-C	[CH2]O + [CH2]c1csnn1	78.5